Reaction enthalpies from bond strengths, calculated (isolated molecules, 298.15 K, bond dissociation enthalpies in kcal/mol, machine-learned potential, ±0.6 kcal/mol):

CC(C)(C)CCCCCC(F)(F)F + ammonia, N → NCCC(F)(F)F + CCCC(C)(C)C
Broken: C-C in CC(C)(C)CCCCCC(F)(F)F 90.3, N-H in ammonia, N 107.2
Formed: C-N in NCCC(F)(F)F 86.0, C-H in CCCC(C)(C)C 101.4
ΔH = 197.5 - 187.4 = 10.1 kcal/mol